Calculated geometry and vibrations (isolated molecules, Å, at the energy minimum)

**CO[C@]12N[C@H]3CCC[C@H]3[C@@H]1CC[C@H]2S[C@@H](O)c1ncsn1, C14H21N3O2S2**

Frequencies (harmonic, cm-1): 27, 50, 61, 71, 87, 99, 105, 140, 165, 175, 203, 215, 230, 238, 270, 284, 308, 344, 360, 373, 394, 429, 474, 515, 530, 542, 575, 594, 645, 666, 680, 720, 728, 745, 778, 791, 797, 815, 821, 837, 849, 854, 865, 876, 880, 902, 917, 948, 952, 960, 973, 994, 1005, 1029, 1045, 1055, 1077, 1113, 1115, 1120, 1150, 1154, 1160, 1184, 1196, 1202, 1210, 1224, 1232, 1246, 1250, 1256, 1268, 1275, 1287, 1300, 1304, 1310, 1315, 1332, 1338, 1344, 1349, 1358, 1366, 1383, 1411, 1421, 1434, 1480, 1485, 1487, 1496, 1501, 1509, 1510, 1514, 1516, 1531, 3001, 3034, 3039, 3044, 3049, 3051, 3062, 3064, 3074, 3090, 3094, 3095, 3098, 3101, 3110, 3112, 3129, 3132, 3225, 3352, 3524
Zero-point energy: 9.558 eV
Entropy at 298.15 K (vibrations below 60 cm^-1 counted as 60): 587.5 J/(mol K)
Rotational constants (GHz): 0.473, 0.194, 0.187

42
C14H21N3O2S2
C -0.511 -2.040 -1.914
O 0.551 -1.160 -1.627
C 0.441 -0.441 -0.384
N -0.745 0.365 -0.321
C -0.536 1.427 -1.344
C -1.080 2.780 -0.883
C 0.102 3.435 -0.170
C 1.283 3.066 -1.071
C 1.022 1.601 -1.447
C 1.532 0.601 -0.415
C 2.798 -0.240 -0.483
C 2.433 -1.484 0.386
C 0.905 -1.401 0.714
S 0.802 -0.801 2.425
C -0.969 -0.546 2.796
O -1.496 0.650 2.325
C -1.791 -1.740 2.389
N -2.223 -1.889 1.095
C -2.917 -2.995 1.021
S -3.012 -3.802 2.514
N -2.116 -2.654 3.276
H -0.654 -2.787 -1.130
H -0.251 -2.543 -2.841
H -1.456 -1.508 -2.061
H -1.592 -0.172 -0.468
H -0.963 1.117 -2.300
H -1.965 2.671 -0.257
H -1.356 3.375 -1.757
H 0.226 2.994 0.821
H -0.018 4.510 -0.041
H 1.268 3.694 -1.964
H 2.252 3.198 -0.588
H 1.381 1.349 -2.443
H 1.497 1.078 0.568
H 3.668 0.283 -0.092
H 3.008 -0.544 -1.506
H 2.633 -2.404 -0.158
H 3.015 -1.519 1.307
H 0.427 -2.375 0.651
H -0.972 -0.515 3.884
H -1.243 0.720 1.378
H -3.377 -3.353 0.112

**CO[C@]12N[C@H]3CCC[C@@H]3[C@H]1CC[C@@H]2S[C@H](O)c1ncsn1, C14H21N3O2S2**

Frequencies (harmonic, cm-1): 33, 43, 56, 88, 96, 112, 119, 133, 157, 181, 187, 208, 222, 233, 270, 282, 289, 324, 333, 392, 408, 439, 457, 491, 512, 541, 561, 583, 612, 626, 651, 663, 682, 694, 742, 750, 768, 783, 852, 856, 858, 861, 877, 881, 898, 923, 930, 969, 978, 986, 993, 997, 1020, 1047, 1062, 1073, 1115, 1117, 1129, 1144, 1148, 1165, 1172, 1180, 1184, 1198, 1207, 1212, 1222, 1234, 1266, 1268, 1273, 1274, 1290, 1293, 1297, 1316, 1326, 1330, 1334, 1348, 1352, 1370, 1372, 1398, 1415, 1418, 1463, 1476, 1492, 1494, 1502, 1504, 1506, 1512, 1517, 1521, 1524, 2967, 3002, 3011, 3038, 3041, 3045, 3046, 3061, 3062, 3069, 3081, 3098, 3099, 3105, 3110, 3120, 3123, 3144, 3233, 3428, 3554
Zero-point energy: 9.552 eV
Entropy at 298.15 K (vibrations below 60 cm^-1 counted as 60): 588.1 J/(mol K)
Rotational constants (GHz): 0.377, 0.224, 0.181

42
C14H21N3O2S2
C 0.529 -2.827 -1.390
O 1.312 -1.929 -0.636
C 0.747 -0.666 -0.387
N -0.641 -0.756 0.109
C -1.451 -0.283 -1.015
C -2.825 0.332 -0.851
C -2.957 1.162 -2.166
C -1.529 1.263 -2.792
C -0.644 0.846 -1.630
C 0.749 0.247 -1.675
C 1.954 1.189 -1.511
C 2.780 0.604 -0.359
C 1.704 0.053 0.578
S 2.449 -0.930 1.893
C 1.030 -1.351 2.965
O 0.105 -2.247 2.445
C 0.423 -0.085 3.509
N 0.903 0.429 4.685
C 0.253 1.529 4.949
S -0.914 1.900 3.763
N -0.539 0.559 2.882
H 1.094 -3.752 -1.438
H 0.355 -2.466 -2.409
H -0.430 -3.014 -0.906
H -0.761 -0.100 0.879
H -1.518 -1.092 -1.751
H -2.833 0.988 0.022
H -3.627 -0.394 -0.733
H -3.355 2.152 -1.953
H -3.648 0.686 -2.859
H -1.320 2.257 -3.181
H -1.421 0.554 -3.615
H -0.639 1.660 -0.891
H 0.863 -0.389 -2.555
H 2.534 1.291 -2.425
H 1.602 2.186 -1.235
H 3.419 1.338 0.130
H 3.402 -0.219 -0.709
H 1.164 0.893 1.022
H 1.521 -1.842 3.805
H -0.266 -1.911 1.610
H 0.425 2.134 5.825

**CO[C@]12NC[C@H](/C=N\O)CC[C@H]1CNS2, C9H17N3O2S**

Frequencies (harmonic, cm-1): 44, 56, 79, 103, 152, 165, 172, 195, 226, 241, 263, 301, 325, 340, 375, 401, 424, 438, 458, 499, 516, 567, 586, 625, 678, 704, 723, 751, 823, 857, 876, 891, 919, 922, 954, 962, 998, 1016, 1054, 1079, 1088, 1102, 1113, 1144, 1155, 1161, 1182, 1183, 1211, 1229, 1246, 1249, 1278, 1295, 1317, 1336, 1347, 1350, 1364, 1376, 1395, 1398, 1416, 1420, 1464, 1486, 1488, 1492, 1493, 1496, 1508, 1522, 1707, 3015, 3019, 3027, 3029, 3040, 3055, 3058, 3070, 3078, 3086, 3105, 3115, 3150, 3158, 3483, 3573, 3846
Zero-point energy: 7.419 eV
Entropy at 298.15 K (vibrations below 60 cm^-1 counted as 60): 505.0 J/(mol K)
Rotational constants (GHz): 1.036, 0.321, 0.281

32
C9H17N3O2S
C 1.590 0.882 -3.064
O 1.475 1.128 -1.671
C 1.223 -0.005 -0.879
N 0.011 -0.645 -1.314
C -1.232 0.058 -1.033
C -1.849 -0.284 0.324
C -3.232 0.290 0.403
N -4.219 -0.165 1.072
O -3.865 -1.336 1.766
C -1.033 0.203 1.526
C 0.428 -0.245 1.550
C 1.323 0.511 0.571
C 2.807 0.388 0.926
N 3.248 -0.963 0.567
S 2.592 -1.263 -0.998
H 1.800 1.844 -3.521
H 2.417 0.197 -3.265
H 0.669 0.466 -3.469
H -0.016 -1.610 -1.019
H -1.952 -0.186 -1.817
H -1.034 1.130 -1.110
H -1.936 -1.372 0.392
H -3.464 1.202 -0.136
H -4.692 -1.572 2.192
H -1.535 -0.151 2.427
H -1.063 1.297 1.557
H 0.814 -0.074 2.558
H 0.487 -1.324 1.374
H 1.035 1.564 0.556
H 2.995 0.557 1.987
H 3.389 1.099 0.341
H 2.820 -1.623 1.207

**CO[C@]12NC[C@H](/C=N\O)CC[C@@H]1CNS2, C9H17N3O2S**

Frequencies (harmonic, cm-1): 55, 60, 100, 115, 141, 154, 160, 187, 206, 238, 261, 272, 314, 333, 374, 401, 424, 439, 472, 509, 533, 566, 578, 649, 676, 720, 726, 754, 828, 856, 871, 896, 914, 925, 936, 972, 1002, 1036, 1056, 1075, 1085, 1102, 1116, 1128, 1136, 1174, 1185, 1191, 1223, 1234, 1260, 1271, 1296, 1312, 1331, 1339, 1346, 1351, 1376, 1387, 1392, 1397, 1420, 1427, 1470, 1482, 1486, 1492, 1497, 1502, 1507, 1523, 1700, 3028, 3036, 3038, 3039, 3049, 3055, 3061, 3073, 3092, 3107, 3111, 3113, 3150, 3163, 3502, 3548, 3845
Zero-point energy: 7.435 eV
Entropy at 298.15 K (vibrations below 60 cm^-1 counted as 60): 504.8 J/(mol K)
Rotational constants (GHz): 1.022, 0.334, 0.321

32
C9H17N3O2S
C -2.629 -1.158 0.938
O -1.501 -0.313 1.132
C -1.229 0.570 0.078
N -1.076 -0.143 -1.163
C -0.040 -1.168 -1.202
C 1.388 -0.776 -0.753
C 2.315 -1.862 -1.215
N 2.772 -2.024 -2.396
O 2.296 -1.023 -3.263
C 1.507 -0.617 0.767
C 1.017 0.719 1.343
C -0.041 1.447 0.520
C -0.606 2.693 1.249
N -2.078 2.668 1.253
S -2.567 1.816 -0.143
H -2.467 -1.853 0.116
H -3.520 -0.565 0.730
H -2.755 -1.704 1.868
H -0.953 0.520 -1.916
H -0.362 -2.008 -0.582
H 0.003 -1.520 -2.231
H 1.680 0.140 -1.270
H 2.650 -2.620 -0.516
H 2.733 -1.248 -4.086
H 0.948 -1.434 1.229
H 2.551 -0.753 1.055
H 1.864 1.402 1.446
H 0.629 0.549 2.347
H 0.414 1.785 -0.412
H -0.285 3.600 0.740
H -0.261 2.741 2.282
H -2.397 2.136 2.054

**CO[C@]12NC[C@@H](/C=N/O)CC[C@H]1CNS2, C9H17N3O2S**

Frequencies (harmonic, cm-1): 40, 53, 68, 128, 156, 176, 185, 196, 241, 243, 253, 280, 319, 337, 371, 395, 400, 428, 454, 490, 511, 529, 563, 625, 646, 692, 721, 746, 836, 870, 887, 890, 917, 953, 963, 968, 977, 1006, 1043, 1051, 1065, 1091, 1109, 1117, 1158, 1182, 1183, 1204, 1216, 1235, 1256, 1266, 1271, 1303, 1308, 1332, 1347, 1358, 1380, 1390, 1400, 1403, 1429, 1450, 1465, 1485, 1489, 1491, 1493, 1505, 1507, 1518, 1700, 3009, 3013, 3019, 3030, 3052, 3053, 3058, 3072, 3074, 3081, 3085, 3109, 3136, 3141, 3496, 3570, 3846
Zero-point energy: 7.412 eV
Entropy at 298.15 K (vibrations below 60 cm^-1 counted as 60): 505.0 J/(mol K)
Rotational constants (GHz): 0.954, 0.324, 0.304

32
C9H17N3O2S
C -1.970 -2.642 0.644
O -0.725 -2.305 0.063
C -0.084 -1.163 0.635
N -0.900 0.004 0.714
C -1.445 0.489 -0.555
C -0.591 1.619 -1.131
C -0.515 2.754 -0.160
N -0.963 3.894 -0.507
O -0.801 4.825 0.535
C 0.807 1.146 -1.545
C 1.626 0.426 -0.473
C 1.202 -1.013 -0.204
C 2.318 -1.782 0.553
N 1.763 -2.559 1.666
S 0.536 -1.570 2.316
H -1.891 -2.713 1.732
H -2.742 -1.914 0.381
H -2.249 -3.610 0.240
H -1.622 -0.107 1.409
H -2.451 0.866 -0.372
H -1.525 -0.323 -1.284
H -1.095 2.000 -2.023
H -0.088 2.603 0.829
H -1.168 5.626 0.154
H 0.703 0.478 -2.405
H 1.364 2.018 -1.894
H 2.663 0.393 -0.816
H 1.631 0.981 0.468
H 1.001 -1.510 -1.155
H 3.014 -1.060 0.981
H 2.875 -2.448 -0.106
H 1.325 -3.402 1.310

**CO[C@]12NCC[C@]13C[C@@](O)(C(C)(C)C[N+](=O)[O-])C[C@@H]32, C13H22N2O4**

Frequencies (harmonic, cm-1): 33, 51, 77, 85, 106, 115, 139, 151, 179, 194, 207, 222, 240, 252, 265, 304, 307, 322, 351, 383, 403, 417, 445, 465, 494, 519, 524, 558, 603, 612, 657, 664, 664, 695, 770, 787, 792, 828, 852, 886, 895, 919, 943, 946, 951, 965, 976, 987, 1006, 1025, 1037, 1052, 1076, 1091, 1100, 1126, 1143, 1163, 1170, 1184, 1187, 1213, 1221, 1227, 1230, 1246, 1256, 1270, 1279, 1298, 1308, 1329, 1332, 1355, 1359, 1378, 1410, 1414, 1430, 1439, 1451, 1458, 1478, 1480, 1486, 1489, 1493, 1498, 1502, 1507, 1518, 1522, 1523, 1536, 1602, 3016, 3037, 3042, 3046, 3047, 3052, 3061, 3089, 3096, 3099, 3108, 3118, 3118, 3124, 3125, 3135, 3143, 3150, 3160, 3196, 3521, 3669
Zero-point energy: 9.624 eV
Entropy at 298.15 K (vibrations below 60 cm^-1 counted as 60): 570.8 J/(mol K)
Rotational constants (GHz): 0.919, 0.209, 0.199

41
C13H22N2O4
C 2.277 2.758 -0.213
O 1.059 2.367 -0.851
C -0.024 2.366 0.021
N -0.292 3.643 0.629
C -1.120 3.416 1.823
C -0.714 2.023 2.314
C -0.324 1.313 1.044
C 0.336 -0.042 1.017
C 0.203 -0.593 -0.423
O 1.391 -0.327 -1.165
C 0.050 -2.138 -0.466
C 1.220 -2.782 0.281
C -1.264 -2.621 0.152
C 0.100 -2.519 -1.959
N -0.315 -3.936 -2.171
O 0.523 -4.808 -1.989
O -1.477 -4.142 -2.492
C -0.987 0.187 -1.040
C -1.178 1.451 -0.228
H 3.059 2.654 -0.959
H 2.490 2.106 0.636
H 2.214 3.788 0.129
H -0.744 4.270 -0.024
H -2.187 3.416 1.582
H -0.941 4.194 2.561
H 0.154 2.082 2.973
H -1.521 1.534 2.859
H -0.184 -0.681 1.733
H 1.388 -0.024 1.303
H 1.425 0.633 -1.280
H 1.215 -3.861 0.142
H 1.141 -2.581 1.350
H 2.168 -2.389 -0.078
H -1.401 -2.210 1.151
H -1.247 -3.706 0.249
H -2.133 -2.365 -0.452
H 1.107 -2.426 -2.348
H -0.600 -1.928 -2.539
H -1.907 -0.394 -0.982
H -0.788 0.385 -2.093
H -2.170 1.885 -0.197